Electron affinities of radicals, calculated (isolated molecules, 298.15 K, ±0.02 eV)

radical	anion	electron affinity (eV)
CC(C)COc1cccc([O])c1	CC(C)COc1cccc([O-])c1	2.257
CC(C)c1ccc([NH])cc1Cc1ccccc1	CC(C)c1ccc([NH-])cc1Cc1ccccc1	1.669
C=CC(OC#N)B([O])O	C=CC(OC#N)B([O-])O	3.865